Conformers, calculated (gas phase, atoms numbered as in the SMILES, hydrogens last, from a machine-learned potential, ±0.004 eV):

N[C@@H]1C[C@@H]2SC[C@H]2S1

| conformer | shape | relative energy (eV) |
| --- | --- | --- |
| 1 | H9-N1-C2-C3 -174° | 0.000 |
| 2 | H9-N1-C2-C3 57° | 0.121 |

N[C@@H]1C[C@H]2SC[C@@H]2S1

| conformer | shape | relative energy (eV) |
| --- | --- | --- |
| 1 | H9-N1-C2-C3 -174° | 0.000 |
| 2 | H9-N1-C2-C3 60° | 0.078 |

N[C@@H]1C[C@H]2SC[C@H]2S1

| conformer | shape | relative energy (eV) |
| --- | --- | --- |
| 1 | H9-N1-C2-C3 -174° | 0.000 |
| 2 | H9-N1-C2-C3 62° | 0.084 |
| 3 | H9-N1-C2-C3 44° | 0.101 |
| 4 | H9-N1-C2-C3 166° | 0.123 |
| 5 | H9-N1-C2-C3 -55° | 0.151 |

ClCC[SiH2]Oc1ccccc1

| conformer | shape | relative energy (eV) |
| --- | --- | --- |
| 1 | Cl1-C2-C3-Si4 179°; C2-C3-Si4-O5 59°; C3-Si4-O5-C6 -179°; Si4-O5-C6-C7 0° | 0.000 |
| 2 | Cl1-C2-C3-Si4 176°; C2-C3-Si4-O5 51°; C3-Si4-O5-C6 66°; Si4-O5-C6-C7 7° | 0.012 |
| 3 | Cl1-C2-C3-Si4 -66°; C2-C3-Si4-O5 -64°; C3-Si4-O5-C6 75°; Si4-O5-C6-C7 11° | 0.016 |
| 4 | Cl1-C2-C3-Si4 63°; C2-C3-Si4-O5 48°; C3-Si4-O5-C6 177°; Si4-O5-C6-C7 -174° | 0.019 |
| 5 | Cl1-C2-C3-Si4 -180°; C2-C3-Si4-O5 -179°; C3-Si4-O5-C6 -180°; Si4-O5-C6-C7 0° | 0.037 |

COC[C@@H](O)CC(=O)CC(=O)O

| conformer | shape | relative energy (eV) |
| --- | --- | --- |
| 1 | C1-O2-C3-C4 -176°; O2-C3-C4-O5 -51°; C3-C4-O5-H19 30°; C3-C4-C6-C7 -45°; C4-C6-C7-O8 107°; hydrogen bond O5-H···O2 2.08 Å; hydrogen bond O12-H···O8 1.79 Å | 0.000 |
| 2 | C1-O2-C3-C4 176°; O2-C3-C4-O5 -72°; C3-C4-O5-H19 81°; C3-C4-C6-C7 -64°; C4-C6-C7-O8 -65°; hydrogen bond O5-H···O8 2.09 Å; hydrogen bond O12-H···O8 1.79 Å | 0.011 |
| 3 | C1-O2-C3-C4 -174°; O2-C3-C4-O5 58°; C3-C4-O5-H19 -46°; C3-C4-C6-C7 -67°; C4-C6-C7-O8 81°; hydrogen bond O5-H···O2 2.21 Å; hydrogen bond O12-H···O8 1.73 Å | 0.060 |
| 4 | C1-O2-C3-C4 -175°; O2-C3-C4-O5 56°; C3-C4-O5-H19 -44°; C3-C4-C6-C7 -66°; C4-C6-C7-O8 82°; hydrogen bond O5-H···O2 2.19 Å | 0.062 |
| 5 | C1-O2-C3-C4 173°; O2-C3-C4-O5 -60°; C3-C4-O5-H19 46°; C3-C4-C6-C7 70°; C4-C6-C7-O8 4°; hydrogen bond O5-H···O2 2.26 Å | 0.118 |

NC(=O)/C=C\OP(=O)(O)O

| conformer | shape | relative energy (eV) |
| --- | --- | --- |
| 1 | H11-N1-C2-O3 172°; N1-C2-C4-C5 152°; C4-C5-O6-P7 105°; C5-O6-P7-O8 51°; O6-P7-O9-H15 -9°; hydrogen bond O9-H···O3 1.64 Å | 0.000 |
| 2 | H11-N1-C2-O3 174°; N1-C2-C4-C5 154°; C4-C5-O6-P7 105°; C5-O6-P7-O8 39°; O6-P7-O9-H15 83°; hydrogen bond O10-H···O3 1.64 Å | 0.051 |
| 3 | H11-N1-C2-O3 166°; N1-C2-C4-C5 154°; C4-C5-O6-P7 -46°; C5-O6-P7-O8 -18°; O6-P7-O9-H15 -64°; hydrogen bond O9-H···O3 1.75 Å | 0.063 |
| 4 | H11-N1-C2-O3 2°; N1-C2-C4-C5 155°; C4-C5-O6-P7 84°; C5-O6-P7-O8 106°; O6-P7-O9-H15 53°; hydrogen bond O9-H···O3 2.14 Å; hydrogen bond O10-H···O3 1.88 Å | 0.141 |